**Deprotonation enthalpies (computed, gas phase, 298.15 K, machine-learned potential, ±0.5 kcal/mol)**

CSc1cc(CO)on1:

ion formed	atom	deprotonation enthalpy (kcal/mol)
CSc1cc(C[O-])on1	O	361.5

SC1CNCCO1:

ion formed	atom	deprotonation enthalpy (kcal/mol)
[S-]C1CNCCO1	S	345.2
SC1C[N-]CCO1	N	380.1

C=CC1CCC(C#N)C1:

ion formed	atom	deprotonation enthalpy (kcal/mol)
C=CC1CC[C-](C#N)C1	C	373.9

NNC1OCC1C(=O)O:

ion formed	atom	deprotonation enthalpy (kcal/mol)
NNC1OCC1C(=O)[O-]	O	335.9
NNC1OC[C-]1C(=O)O	C	360.6

SC1CCN(C2CC2)C1:

ion formed	atom	deprotonation enthalpy (kcal/mol)
[S-]C1CCN(C2CC2)C1	S	351.0